Electron affinities of radicals, calculated (gas phase, 298.15 K, ±0.5 kcal/mol)

radical: anion, electron affinity (kcal/mol)
CN=C(CB([O])O)OC: CN=C(CB([O-])O)OC, 76.2